**Tautomers (calculated, isolated molecules, 298.15 K, ±0.02 eV)**

tautomer A	tautomer B	ΔH (A to B) (eV)	ΔG (A to B) (eV)
CC(=O)CC=NCC(C)(C)C	CC(=O)C=CNCC(C)(C)C	-0.111	-0.109
CC(=O)CC=NCC(C)(C)C	C=C(O)C=CNCC(C)(C)C	0.463	0.505
CC(=O)CC=NCC(C)(C)C	CC(O)=CC=NCC(C)(C)C	-0.169	-0.120
CC(=O)CC=NCC(C)(C)C	C=C(O)CC=NCC(C)(C)C	0.396	0.440
CC(=O)NC1CC(=O)N(O)C1	CC(O)=NC1CC(=O)N(O)C1	0.531	0.547
CC(=O)NC1CC(=O)N(O)C1	CC(=O)NC1C=C(O)N(O)C1	0.871	0.881
CC(=O)NC1CC(=O)N(O)C1	C=C(O)NC1CC(=O)N(O)C1	1.054	1.104
CC(=O)NC1CC(=O)N(O)C1	CC(O)=NC1C=C(O)N(O)C1	1.470	1.502
O=[N+]([O-])COc1cccc(Br)c1	[O-][N+](O)=COc1cccc(Br)c1	0.673	0.645
O=C(CC1CC1)NC[N+](=O)[O-]	[O-][N+](O)=CN=C(O)CC1CC1	0.804	0.831
O=C(CC1CC1)NC[N+](=O)[O-]	[O-][N+](O)=CNC(O)=CC1CC1	1.425	1.399
O=C(CC1CC1)NC[N+](=O)[O-]	O=[N+]([O-])CNC(O)=CC1CC1	0.968	0.975
O=C(CC1CC1)NC[N+](=O)[O-]	O=C(CC1CC1)NC=[N+]([O-])O	0.487	0.469
CCc1ccc2cc(S)oc2c1	CCc1ccc2c(c1)OC(=S)C2	-0.002	0.015
CC(=O)C1CCC(=O)C(O)C1	CC(O)=C1CCC(O)=C(O)C1	0.881	0.846
CC(=O)C1CCC(=O)C(O)C1	CC(O)=C1C=C(O)C(O)CC1	0.763	0.749
CC(=O)C1CCC(=O)C(O)C1	CC(=O)C1CC=C(O)C(O)C1	0.398	0.419
CC(=O)C1CCC(=O)C(O)C1	CC(O)=C1CCC(=O)C(O)C1	0.467	0.445